Calculated positions (bohr) and forces (hartree/bohr, ±0.00018), a distorted molecule. Atoms in the order of the SMILES, hydrogens last

# FCCc1cccc(-c2ccncc2)c1

Energy above the relaxed shape: 0.1117 hartree

{"atoms": ["F", "C", "C", "C", "C", "C", "C", "C", "C", "C", "C", "N", "C", "C", "C", "H", "H", "H", "H", "H", "H", "H", "H", "H", "H", "H", "H"],
 "positions": [[0.178, -8.427, -4.6], [-0.064, -6.01, -4.184], [2.152, -4.528, -3.187], [1.538, -1.993, -2.541], [1.641, 0.157, -4.669], [1.195, 2.458, -4.175], [0.133, 3.176, -1.792], [0.03, 1.559, 0.192], [-0.751, 2.436, 2.737], [-2.531, 4.127, 3.011], [-3.34, 4.81, 5.384], [-2.576, 3.925, 7.548], [-0.72, 2.269, 7.277], [0.351, 1.21, 4.932], [0.689, -0.982, -0.319], [-0.668, -4.99, -5.947], [-1.567, -5.889, -2.758], [3.575, -4.568, -4.703], [2.845, -5.537, -1.223], [2.447, -0.711, -6.568], [1.556, 3.81, -5.614], [-0.065, 5.195, -1.444], [-3.643, 4.832, 1.664], [-5.044, 5.948, 5.587], [0.148, 1.217, 8.764], [1.777, -0.108, 4.615], [0.699, -2.264, 1.286]],
 "forces": [[0.0269, -0.0549, -0.0153], [-0.0475, 0.0697, 0.0085], [0.0399, -0.0697, 0.0401], [-0.0268, 0.1266, -0.0506], [0.0503, -0.1994, -0.0153], [-0.0356, 0.088, 0.0279], [0.0235, 0.0324, -0.011], [-0.005, -0.0066, -0.01], [0.0765, -0.0891, -0.0044], [-0.023, 0.0288, 0.0588], [-0.0441, 0.0202, 0.0016], [0.0268, -0.0156, 0.0152], [0.0548, -0.0658, -0.0393], [-0.0796, 0.0947, -0.0005], [0.011, -0.0334, 0.0244], [-0.0004, -0.0125, 0.0122], [-0.0026, 0.0094, -0.0051], [0.0059, -0.0018, 0.0133], [-0.0088, 0.0191, -0.0524], [-0.0177, 0.0292, 0.0379], [-0.0025, 0.0155, -0.0062], [-0.0062, -0.004, -0.0015], [-0.0312, 0.0256, -0.0631], [0.0057, 0.0062, -0.0072], [-0.0066, 0.0092, 0.0286], [0.0208, -0.0203, 0.0113], [-0.0043, -0.0015, 0.0018]]}